## Geometry, calculated (gas phase, Å, at the energy minimum)

### CP(C)c1cc(/N=N/[C@@H]2CC[C@H]3NC[C@H](N)[C@@H]23)[nH]n1, C12H21N6P

Rotational constants (GHz): 0.940, 0.119, 0.112

40
C12H21N6P
H 4.41 -1.34 -0.52
N 4.58 -0.86 1.51
C 2.94 1.16 -1.09
H 4.42 1.52 0.43
C 2.50 -0.72 0.37
C 4.03 -0.59 0.18
C -1.57 0.81 -0.63
H -2.95 1.99 0.60
C 3.57 -0.40 2.46
H -5.62 0.69 1.21
H 2.81 2.21 -1.30
H 2.07 -1.52 -0.23
C 4.26 0.82 -0.39
N -1.81 0.04 -1.72
H -7.09 0.17 0.39
C -6.00 0.18 0.33
H 1.82 1.32 0.76
H 5.12 0.88 -1.05
H 5.48 -0.41 1.65
H 3.07 -2.88 1.86
H 3.78 -0.77 3.47
H 2.84 0.60 -2.02
H 1.40 -0.53 2.24
N -3.12 0.01 -2.04
C -3.72 0.79 -1.14
H 2.00 -2.64 3.06
H -5.61 -1.07 -2.27
H 3.47 0.70 2.51
C -6.01 -0.08 -2.47
C -2.78 1.33 -0.23
N 2.18 -2.45 2.08
H -5.64 0.25 -3.44
N -0.31 1.02 -0.06
C 1.92 0.63 -0.08
H -5.63 -0.84 0.30
C 2.30 -1.01 1.86
N 0.61 0.43 -0.69
P -5.51 1.12 -1.18
H -1.13 -0.47 -2.25
H -7.09 -0.11 -2.50

### OB(O)/C=C/CCc1ccccc1, C10H13BO2

Rotational constants (GHz): 1.136, 0.465, 0.387

26
C10H13BO2
C -0.41 -0.57 -2.07
H 1.99 -0.03 -0.90
H -0.03 -3.26 2.44
C 0.27 0.73 -1.78
C -0.38 -2.31 2.08
C -0.78 -2.16 0.76
H 0.30 -1.39 -1.92
H -0.15 -1.33 3.98
C -1.32 0.14 1.16
H -1.68 1.10 0.80
C -1.26 -0.94 0.28
C -0.92 0.00 2.49
H -0.73 -0.59 -3.11
C -0.45 -1.22 2.95
H 1.86 4.19 -0.99
B 2.06 2.27 -0.86
H -2.32 0.05 -1.28
H -2.16 -1.68 -1.50
C 1.46 0.88 -1.19
O 3.24 2.44 -0.19
C -1.64 -0.79 -1.16
O 1.39 3.40 -1.25
H -0.98 0.85 3.16
H 3.65 1.61 0.06
H -0.73 -3.01 0.09
H -0.29 1.63 -2.05

### CC(=O)C/N=C/C=C\c1ccc(F)cc1, C12H12FNO

Rotational constants (GHz): 0.991, 0.300, 0.240

27
C12H12FNO
H -4.62 2.03 1.23
C 2.32 -0.94 -1.80
H -0.46 2.38 2.08
C 2.97 -0.25 -0.60
H -0.88 -3.14 -0.77
H 4.67 0.92 -0.03
C -1.27 1.79 1.69
H 0.07 -0.20 -0.99
H -0.07 0.08 1.25
C -1.07 0.50 1.21
C -0.92 -2.09 -0.51
C -3.42 0.30 0.75
C 0.20 -1.29 -0.99
C -2.14 -0.25 0.71
C -3.64 1.59 1.22
O 2.39 -0.10 0.45
H 3.08 -1.47 -2.36
C -1.96 -1.62 0.20
C 4.37 0.26 -0.84
H -2.77 -2.31 0.42
H 4.43 0.78 -1.80
H 5.05 -0.59 -0.88
N 1.27 -1.84 -1.41
H -4.26 -0.28 0.39
F -2.75 3.56 2.13
C -2.55 2.31 1.67
H 1.95 -0.12 -2.44

### CC(=O)C/N=C\C=C\c1ccc(F)cc1, C12H12FNO

Rotational constants (GHz): 1.493, 0.223, 0.200

27
C12H12FNO
H -0.93 1.57 0.49
C 0.94 2.52 -2.17
C 0.46 1.69 -1.16
H 1.62 0.00 -1.86
C 0.48 3.82 -2.33
H 0.83 -3.19 2.82
H 0.15 -0.23 0.82
H 1.69 2.14 -2.86
H -2.50 -3.98 1.20
C 0.77 -0.52 -0.02
H 1.90 -2.11 -0.94
N 1.25 -2.78 0.84
H 0.71 -1.46 2.44
C 1.34 -1.86 -0.05
C -1.00 3.49 -0.43
F -0.94 5.54 -1.58
O -1.71 -1.65 1.85
C -1.46 -4.01 1.52
H -1.37 -4.62 2.42
C 0.99 0.34 -1.04
H -0.83 -4.46 0.75
H 0.85 4.47 -3.11
C -0.48 4.28 -1.44
H -1.75 3.89 0.23
C -0.97 -2.62 1.82
C -0.52 2.20 -0.29
C 0.52 -2.47 2.07

### C=C/C=N\SC, C4H7NS

Rotational constants (GHz): 12.106, 1.337, 1.213

13
C4H7NS
C 0.31 -0.97 1.37
C -0.65 -0.02 0.83
N -0.61 0.58 -0.31
H 0.10 2.41 -2.32
H -1.52 0.21 1.44
H 1.18 -1.22 0.78
H 0.91 1.31 -3.45
S 0.69 0.30 -1.35
H -0.74 -1.29 3.17
H -0.80 1.06 -3.06
C 0.16 1.39 -2.67
C 0.13 -1.53 2.58
H 0.84 -2.23 2.98

### C#Cc1ccc(S)o1, C6H4OS

Rotational constants (GHz): 5.142, 0.990, 0.834

12
C6H4OS
C 2.24 -1.99 1.33
H -0.73 2.04 -1.69
H 2.92 -2.64 1.82
H 1.75 1.01 -1.10
C -0.49 1.21 -1.05
C 0.80 0.68 -0.74
C 0.58 -0.36 0.12
O -0.75 -0.52 0.35
H -3.28 0.89 0.90
C 1.47 -1.24 0.78
S -3.13 0.47 -0.36
C -1.39 0.45 -0.36